## Enthalpies of isomers (computed, isolated molecules, 298.15 K)

### C10H17NO2 (±0.01 eV)

isomer: ΔH relative to the lowest isomer listed (eV)
- C=C[C@@H](OC/C=C/C(C)=O)N(C)C: 0.000
- C=C[C@@H](OC/C=C\C(C)=O)N(C)C: 0.048

### C12H15NO2S (±0.03 eV)

- CC(C)c1ccc2c(S(C)(=O)=O)c[nH]c2c1: 0.087
- C=CCNS(=O)(=O)c1cccc(C2CC2)c1: 1.978
- CC(C)(C)CC(=S)c1ccc([N+](=O)[O-])cc1: 3.015
- CC(C)n1c2c(c(S)c1C(=O)[C@@H]1CO1)CC2: 3.365
- CS(=O)(=O)[C@@H]1CCC=C1c1ccc(N)cc1: 0.479
- C=C[C@@H](OC/C=C\NC(C)=O)c1cccs1: 1.368
- CNc1ccc2c(c1)[C@@H](C(=O)OC)CCS2: 0.000
- CS(=O)(=O)/C=C(/c1ccc(N)cc1)C1CC1: 1.732

### C14H20N2O3 (±0.013 eV)

- CC(C)(C)/C(=N/c1ccoc1C(=O)O)[C@@H]1CCNC1: 0.000
- CC(C)(C)/C(=N\c1ccoc1C(=O)O)[C@@H]1CCNC1: 0.004

### C13H20BrN3 (±0.012 eV)

- Cc1c(CN/C=C/C(C)(C)C)cnc(N)c1Br: 0.000
- Cc1c(CN/C=C\C(C)(C)C)cnc(N)c1Br: 0.131

### C15H23N3O (±0.04 eV)

- CC(=O)Nc1cncnc1CCC(C)(C)C1CCC1: 1.257
- C[C@@]1(NC(=O)C2CCCC2)CCCc2nc[nH]c2C1: 0.000
- c1cc(NCN2CCC[C@@H]3OCC[C@@H]3CC2)ccn1: 1.903
- C=CN(Nc1cncc(/C=C/COC)c1)C(C)(C)C: 3.668
- OCCc1nccnc1NC[C@@H]1CCC[C@H]2CC[C@H]21: 1.824

### C7H11ClO2 (±0.009 eV)

- CC(=O)CC/C(O)=C\CCl: 0.053
- CC(=O)CC/C(O)=C/CCl: 0.000